## Electron affinities of radicals, calculated (gas phase, 298.15 K, ±0.5 kcal/mol)

radical	anion	electron affinity (kcal/mol)
[C]#CC(CCl)c1ccccc1	[C-]#CC(CCl)c1ccccc1	78.7